Calculated conformers (gas phase, atoms numbered as in the SMILES, hydrogens last, ±0.4 kJ/mol)

C=CO[C@@H](/C=C/C(F)(F)F)P(C)C:

conformer: shape, ΔE (kJ/mol)
1: C1-C2-O3-C4 -7°; C2-O3-C4-C5 82°; O3-C4-C5-C6 10°; C5-C6-C7-F8 122°; O3-C4-P11-C12 53°, 0.00
2: C1-C2-O3-C4 -175°; C2-O3-C4-C5 78°; O3-C4-C5-C6 8°; C5-C6-C7-F8 122°; O3-C4-P11-C12 -50°, 3.93
3: C1-C2-O3-C4 -6°; C2-O3-C4-C5 80°; O3-C4-C5-C6 14°; C5-C6-C7-F8 1°; O3-C4-P11-C12 -171°, 7.02
4: C1-C2-O3-C4 0°; C2-O3-C4-C5 74°; O3-C4-C5-C6 -148°; C5-C6-C7-F8 121°; O3-C4-P11-C12 179°, 8.40
5: C1-C2-O3-C4 5°; C2-O3-C4-C5 154°; O3-C4-C5-C6 11°; C5-C6-C7-F8 123°; O3-C4-P11-C12 -169°, 9.40

CC(=O)Nc1ccc(C#N)c(C(=O)Nc2cccnc2)c1:

1: C1-C2-N4-C5 -178°; C2-N4-C5-C6 -1°; C8-C11-C12-O13 176°; C11-C12-N14-C15 179°; C12-N14-C15-C16 2°; hydrogen bond N14-H···N10 2.23 Å, 0.00
2: C1-C2-N4-C5 177°; C2-N4-C5-C6 1°; C8-C11-C12-O13 170°; C11-C12-N14-C15 179°; C12-N14-C15-C16 3°; hydrogen bond N14-H···N10 2.26 Å, 0.04
3: C1-C2-N4-C5 177°; C2-N4-C5-C6 0°; C8-C11-C12-O13 -175°; C11-C12-N14-C15 -179°; C12-N14-C15-C16 175°; hydrogen bond N14-H···N10 2.23 Å, 2.76
4: C1-C2-N4-C5 178°; C2-N4-C5-C6 170°; C8-C11-C12-O13 151°; C11-C12-N14-C15 178°; C12-N14-C15-C16 6°, 9.31
5: C1-C2-N4-C5 -175°; C2-N4-C5-C6 165°; C8-C11-C12-O13 35°; C11-C12-N14-C15 -178°; C12-N14-C15-C16 -1°, 11.22